## Reaction enthalpies from bond strengths (computed, gas phase, 298.15 K, bond dissociation enthalpies in kcal/mol, ±0.5 kcal/mol)

CC(O)(O)CCCO + ammonia, N → methylamine, CN + OCCCC(O)O
Broken: C-C in CC(O)(O)CCCO 89.1, N-H in ammonia, N 107.2
Formed: C-N in methylamine, CN 84.2, C-H in OCCCC(O)O 96.7
ΔH = 196.3 - 180.9 = 15.4 kcal/mol

N#CCNS(=O)(=O)c1cccc(C(F)(F)F)c1 + hydrogen bromide, Br → O=S(=O)(NCBr)c1cccc(C(F)(F)F)c1 + hydrogen cyanide, C#N
Broken: C-C in N#CCNS(=O)(=O)c1cccc(C(F)(F)F)c1 111.6, Br-H in hydrogen bromide, Br 87.2
Formed: C-Br in O=S(=O)(NCBr)c1cccc(C(F)(F)F)c1 66.6, C-H in hydrogen cyanide, C#N 126.3
ΔH = 198.8 - 192.9 = 5.9 kcal/mol

CC(C)(C)Cl + chlorine, ClCl → CC(C)(Cl)CCl + hydrogen chloride, Cl
Broken: C-H in CC(C)(C)Cl 101.6, Cl-Cl in chlorine, ClCl 57.8
Formed: C-Cl in CC(C)(Cl)CCl 84.2, H-Cl in hydrogen chloride, Cl 103.0
ΔH = 159.4 - 187.2 = -27.8 kcal/mol